Calculated effects of one substituent (gas phase, 298.15 K, machine-learned potential, ±0.5 kcal/mol)

Bond dissociation enthalpy

substituent	molecule	product	bond dissociation enthalpy (kcal/mol)
4-methylphenyl	Cc1ccc(CN)cc1	[CH2]c1ccc(C)cc1 + [NH2]	72.8
2-hydroxyethyl	NCCCO	[NH2] + [CH2]CCO	88.5
oxiranyl	aminomethyloxirane, NCC1CO1	[NH2] + [CH2]C1CO1	84.0
2-furyl	2-aminomethylfuran, NCc1ccco1	[NH2] + [CH2]c1ccco1	70.3
hydroxymethyl	ethanolamine, NCCO	[NH2] + [CH2]CO	88.1
methoxy	COCN	[CH2]OC + [NH2]	87.9
2-thienyl	2-aminomethylthiophene, NCc1cccs1	[NH2] + [CH2]c1cccs1	70.6
methyl	ethylamine, CCN	[CH2]C + [NH2]	85.1

substituent,molecule,product,bond dissociation enthalpy (kcal/mol)
cyclopropyl,CCCC(=O)N(C)CC1CC1,CC[CH]C(=O)N(C)CC1CC1 + [H],94.9
chloro,CCCC(=O)N(C)CCl,CC[CH]C(=O)N(C)CCl + [H],94.8
formyl,CCCC(=O)N(C)CC=O,CC[CH]C(=O)N(C)CC=O + [H],94.8
methyl,CCCC(=O)N(C)CC,CC[CH]C(=O)N(C)CC + [H],94.5
hydroxy,CCCC(=O)N(C)CO,CC[CH]C(=O)N(C)CO + [H],94.5
fluoro,CCCC(=O)N(C)CF,CC[CH]C(=O)N(C)CF + [H],94.8
isopropyl,CCCC(=O)N(C)CC(C)C,CC[CH]C(=O)N(C)CC(C)C + [H],94.8
2-furyl,CCCC(=O)N(C)Cc1ccco1,CC[CH]C(=O)N(C)Cc1ccco1 + [H],94.6

Proton affinity

substituent,molecule,product,proton affinity (kcal/mol)
hydroxymethyl,OCCC(O)CCc1ccccc1,OCCC([OH2+])CCc1ccccc1,215.3
phenyl,OC(CCc1ccccc1)Cc1ccccc1,[OH2+]C(CCc1ccccc1)Cc1ccccc1,207.5
formyl,O=CCC(O)CCc1ccccc1,O=CCC([OH2+])CCc1ccccc1,208.9
benzyl,OC(CCc1ccccc1)CCc1ccccc1,[OH2+]C(CCc1ccccc1)CCc1ccccc1,212.3
fluoro,OC(CF)CCc1ccccc1,[OH2+]C(CF)CCc1ccccc1,198.7
trifluoromethyl,OC(CCc1ccccc1)CC(F)(F)F,[OH2+]C(CCc1ccccc1)CC(F)(F)F,195.6
ethyl,CCCC(O)CCc1ccccc1,CCCC([OH2+])CCc1ccccc1,204.8
isopropyl,CC(C)CC(O)CCc1ccccc1,CC(C)CC([OH2+])CCc1ccccc1,206.0